**Proton affinities, calculated (isolated molecules, 298.15 K, machine-learned potential, ±0.5 kcal/mol)**

CC(C)C=CCN

| ion formed | atom | proton affinity (kcal/mol) |
| --- | --- | --- |
| CC(C)C=CC[NH3+] | N | 221.2 |

CN1CCOC(S)C1

| ion formed | atom | proton affinity (kcal/mol) |
| --- | --- | --- |
| C[NH+]1CCOC(S)C1 | N | 224.2 |
| CN1CC[OH+]C(S)C1 | O | 196.3 |

CS(=O)C=CC=CC=O

| ion formed | atom | proton affinity (kcal/mol) |
| --- | --- | --- |
| CS(=[OH+])C=CC=CC=O | O | 214.6 |
| CS(=O)C=CC=CC=[OH+] | O | 204.3 |

ClCN1C=CCC1

| ion formed | atom | proton affinity (kcal/mol) |
| --- | --- | --- |
| ClC[NH+]1C=CCC1 | N | 212.3 |

c1nc2c(s1)NCC2

| ion formed | atom | proton affinity (kcal/mol) |
| --- | --- | --- |
| c1[nH+]c2c(s1)NCC2 | N | 222.9 |
| c1nc2c(s1)[NH2+]CC2 | N | 212.5 |

C#CCCSSC

| ion formed | atom | proton affinity (kcal/mol) |
| --- | --- | --- |
| C#CCC[SH+]SC | S | 196.5 |
| C#CCCS[SH+]C | S | 196.1 |

CCC(Cl)CC(=O)O

| ion formed | atom | proton affinity (kcal/mol) |
| --- | --- | --- |
| CCC(Cl)CC(O)=[OH+] | O | 195.9 |
| CCC(Cl)CC(=O)[OH2+] | O | 177.1 |

c1nc(C2CC2)co1

| ion formed | atom | proton affinity (kcal/mol) |
| --- | --- | --- |
| c1[nH+]c(C2CC2)co1 | N | 215.8 |

O=C(CCF)NO

| ion formed | atom | proton affinity (kcal/mol) |
| --- | --- | --- |
| ONC(=[OH+])CCF | O | 203.7 |

COC(=O)C(C)=C=O

| ion formed | atom | proton affinity (kcal/mol) |
| --- | --- | --- |
| COC(=[OH+])C(C)=C=O | O | 201.6 |
| C[OH+]C(=O)C(C)=C=O | O | 177.4 |
| COC(=O)C(C)=C=[OH+] | O | 159.0 |

CC(C)(CS)C1CC1

| ion formed | atom | proton affinity (kcal/mol) |
| --- | --- | --- |
| CC(C)(C[SH2+])C1CC1 | S | 196.9 |

CC(O)C1CO1

| ion formed | atom | proton affinity (kcal/mol) |
| --- | --- | --- |
| CC(O)C1C[OH+]1 | O | 197.1 |